(LiCl)8 clusters by shape (machine-learned potential, ±0.4 kcal/mol), calculated:

| shape | neighbours per atom | length × width × height (Å) | energy above the lowest (kcal/mol) |
| --- | --- | --- | --- |
| hollow cage | 3.0 | 6.1 × 4.2 × 4.2 | 0.2 |
| stack of 2 rings of 8 atoms | 3.0 | 5.6 × 5.5 × 2.7 | 6.0 |
| block of 2 × 2 × 4 atoms | 3.5 | 7.1 × 2.7 × 2.7 | 0.0 |

Lowest (Å):
16
Li8Cl8
Li     -0.964     -0.300      0.540
Cl     -1.039      0.286      2.759
Li      2.440      2.259      3.876
Cl     -0.109      1.914      7.020
Cl     -0.508      1.697     -0.471
Li      1.300     -0.421      2.491
Cl      1.865      0.028      4.727
Li      0.884      3.694      5.989
Cl      1.003     -1.450      0.405
Li      0.011      2.257      1.747
Cl      2.377      1.605      1.620
Li      2.046      1.246      6.663
Li      1.521      0.663     -0.291
Cl      0.263      3.388      3.797
Li     -0.290      1.213      4.788
Cl      3.100      3.142      5.945


(LiF)6 clusters by shape (from a machine-learned potential, ±0.4 kcal/mol):

| shape | neighbours per atom | length × width × height (Å) | energy above the lowest (kcal/mol) |
| --- | --- | --- | --- |
| flat sheet | 2.7 | 8.7 × 2.1 × 0.0 | 27.5 |
| block of 2 × 2 × 3 atoms | 3.3 | 3.7 × 2.1 × 2.0 | 2.6 |
| six-sided drum | 3.0 | 3.6 × 3.2 × 2.0 | 0.0 |
| flat ring | 2.0 | 6.5 × 6.3 × 0.0 | 36.0 |

Lowest (Å):
Li 1.734 -0.000 0.090
F 0.904 1.568 -0.051
Li -0.867 1.490 0.091
F -1.808 -0.015 -0.041
Li -0.852 -1.509 0.099
F 0.920 -1.576 -0.044
F 1.823 0.005 1.938
Li 0.867 1.499 1.797
F -0.905 1.567 1.940
Li -1.718 -0.010 1.807
F -0.890 -1.578 1.948
Li 0.882 -1.501 1.805


(MgO)20 clusters by shape (±0.4 kcal/mol):

shape,neighbours per atom,length × width × height (Å),energy above the lowest of the shapes tried (kcal/mol)
stack of 4 rings of 10 atoms,3.5,6.5 × 6.2 × 6.0,60.3
hollow cage,3.0,8.6 × 7.9 × 5.0,86.1
block of 2 × 4 × 5 atoms,4.1,8.0 × 6.2 × 2.2,0.0
stack of 5 rings of 8 atoms,3.6,8.0 × 4.9 × 4.9,26.4

Lowest (Å):
Mg (0.21, 0.30, 0.34); O (-0.01, 0.12, 2.24); Mg (0.08, 0.16, 4.20); O (-0.04, 0.11, 6.16); Mg (0.15, 0.28, 8.07); O (-0.00, 2.21, 0.19); Mg (-0.02, 2.18, 2.24); O (-0.06, 2.16, 4.21); Mg (-0.05, 2.17, 6.18); O (-0.06, 2.19, 8.23); Mg (0.07, 4.17, 0.26); O (-0.03, 4.16, 2.25); Mg (-0.01, 4.18, 4.21); O (-0.06, 4.15, 6.17); Mg (0.01, 4.15, 8.17); O (0.07, 6.13, 0.28); Mg (0.05, 6.16, 2.25); O (-0.01, 6.24, 4.22); Mg (0.02, 6.15, 6.19); O (0.01, 6.11, 8.15); O (2.10, 0.23, 0.28); Mg (2.08, 0.18, 2.24); O (2.11, 0.10, 4.22); Mg (2.05, 0.17, 6.19); O (2.04, 0.20, 8.15); Mg (2.09, 2.19, 0.27); O (2.17, 2.19, 2.26); Mg (2.11, 2.16, 4.22); O (2.14, 2.17, 6.18); Mg (2.04, 2.17, 8.18); O (2.16, 4.15, 0.21); Mg (2.15, 4.17, 2.26); O (2.16, 4.18, 4.23); Mg (2.12, 4.16, 6.20); O (2.11, 4.13, 8.25); Mg (1.95, 6.06, 0.37); O (2.15, 6.23, 2.27); Mg (2.02, 6.18, 4.23); O (2.12, 6.21, 6.19); Mg (1.90, 6.04, 8.09)